Conformers (computed, gas phase, atoms numbered as in the SMILES, hydrogens last, ±0.004 eV):

**COC(=O)[C@H](O)/C=C/B(O)O**

conformer: shape | ΔE (eV)
1: C1-O2-C3-O4 2°; O2-C3-C5-O6 -173°; C3-C5-O6-H16 -6°; C3-C5-C7-C8 117°; C7-C8-B9-O10 0°; hydrogen bond O6-H···O4 2.04 Å | 0.000
2: C1-O2-C3-O4 1°; O2-C3-C5-O6 -174°; C3-C5-O6-H16 -8°; C3-C5-C7-C8 117°; C7-C8-B9-O10 -9°; hydrogen bond O6-H···O4 2.06 Å | 0.045
3: C1-O2-C3-O4 1°; O2-C3-C5-O6 -173°; C3-C5-O6-H16 -3°; C3-C5-C7-C8 -106°; C7-C8-B9-O10 13°; hydrogen bond O6-H···O4 2.04 Å | 0.073

**COC(=O)[C@H](O)/C=C\B(O)O**

1: C1-O2-C3-O4 0°; O2-C3-C5-O6 -172°; C3-C5-O6-H16 -13°; C3-C5-C7-C8 174°; C7-C8-B9-O10 -24°; hydrogen bond O6-H···O4 2.03 Å; hydrogen bond O10-H···O6 1.79 Å | 0.000
2: C1-O2-C3-O4 0°; O2-C3-C5-O6 -174°; C3-C5-O6-H16 -5°; C3-C5-C7-C8 -106°; C7-C8-B9-O10 179°; hydrogen bond O6-H···O4 2.03 Å | 0.096
3: C1-O2-C3-O4 0°; O2-C3-C5-O6 175°; C3-C5-O6-H16 12°; C3-C5-C7-C8 -170°; C7-C8-B9-O10 -30°; hydrogen bond O6-H···O4 2.04 Å; hydrogen bond O10-H···O6 1.87 Å | 0.110

**O=C(c1nnc[nH]1)N1CCC(CCO)CC1**

1: O1-C2-C3-N4 -175°; O1-C2-N8-C9 178°; C10-C11-C12-C13 62°; C11-C12-C13-O14 63°; C12-C13-O14-H28 -69° | 0.000
2: O1-C2-C3-N4 178°; O1-C2-N8-C9 -3°; C10-C11-C12-C13 61°; C11-C12-C13-O14 62°; C12-C13-O14-H28 -69° | 0.003
3: O1-C2-C3-N4 175°; O1-C2-N8-C9 -178°; C10-C11-C12-C13 -65°; C11-C12-C13-O14 -174°; C12-C13-O14-H28 -64° | 0.009
4: O1-C2-C3-N4 -177°; O1-C2-N8-C9 178°; C10-C11-C12-C13 166°; C11-C12-C13-O14 71°; C12-C13-O14-H28 172° | 0.012
5: O1-C2-C3-N4 178°; O1-C2-N8-C9 -5°; C10-C11-C12-C13 -80°; C11-C12-C13-O14 61°; C12-C13-O14-H28 177° | 0.038

**C=C/C=C/C=C/C(C)(C)C**

1: C1-C2-C3-C4 -180°; C3-C4-C5-C6 -180°; C5-C6-C7-C8 -121° | 0.000
2: C1-C2-C3-C4 -30°; C3-C4-C5-C6 178°; C5-C6-C7-C8 -124° | 0.136
3: C1-C2-C3-C4 -180°; C3-C4-C5-C6 31°; C5-C6-C7-C8 0° | 0.137
4: C1-C2-C3-C4 -31°; C3-C4-C5-C6 -33°; C5-C6-C7-C8 0° | 0.267